Conformers of C[C@@H](Cc1cnn(CC(=O)N[C@@H]2CC[C@@H]3CC[C@H]32)n1)CC(F)F (computed, isolated molecules, atoms numbered as in the SMILES, hydrogens last, from a machine-learned potential, ±0.4 kJ/mol):

| conformer | shape | ΔE (kJ/mol) |
| --- | --- | --- |
| 1 | C1-C2-C3-C4 -58°; C2-C3-C4-C5 -73°; N6-N7-C8-C9 110°; N7-C8-C9-O10 -156°; C8-C9-N11-C12 176°; hydrogen bond N11-H···N19 2.13 Å | 0.0 |
| 2 | C1-C2-C3-C4 -175°; C2-C3-C4-C5 72°; N6-N7-C8-C9 101°; N7-C8-C9-O10 -164°; C8-C9-N11-C12 177°; hydrogen bond N11-H···N19 2.25 Å | 1.2 |
| 3 | C1-C2-C3-C4 -64°; C2-C3-C4-C5 104°; N6-N7-C8-C9 76°; N7-C8-C9-O10 155°; C8-C9-N11-C12 -177°; hydrogen bond N11-H···N6 2.22 Å | 2.2 |
| 4 | C1-C2-C3-C4 -63°; C2-C3-C4-C5 115°; N6-N7-C8-C9 75°; N7-C8-C9-O10 156°; C8-C9-N11-C12 -176°; hydrogen bond N11-H···N6 2.23 Å | 3.9 |
| 5 | C1-C2-C3-C4 -62°; C2-C3-C4-C5 -75°; N6-N7-C8-C9 -106°; N7-C8-C9-O10 154°; C8-C9-N11-C12 -176°; hydrogen bond N11-H···N19 2.16 Å | 6.4 |